A distorted molecule: calculated positions (Å), relaxed positions (Å), forces (eV/Å, ±0.009) and work on the way back, half of force times distance (eV); atoms in the order of the SMILES, hydrogens last

CC(=O)Cc1ccc(-c2ccc(N)cc2)o1

C1: at (3.324, 0.116, 1.984); relaxed (3.367, 0.093, 1.975); force (2.722, -2.760, 0.559); work (0.088)
C2: at (3.072, 1.508, 1.685); relaxed (3.179, 1.560, 1.695); force (9.327, 3.567, -2.320); work (0.580)
O3: at (4.076, 2.235, 1.144); relaxed (4.020, 2.227, 1.140); force (-4.602, -3.283, 1.844); work (0.138)
C4: at (1.981, 2.229, 2.160); relaxed (1.872, 2.194, 2.161); force (-4.777, -2.950, 3.437); work (0.314)
C5: at (0.745, 1.291, 2.021); relaxed (0.687, 1.326, 1.963); force (1.263, 0.526, -2.244); work (0.038)
C6: at (-0.148, 0.619, 2.783); relaxed (-0.216, 0.750, 2.795); force (5.944, 6.419, 9.054); work (0.273)
C7: at (-0.977, 0.092, 2.016); relaxed (-1.097, -0.020, 1.969); force (-12.389, -9.318, -0.743); work (1.283)
C8: at (-0.626, 0.142, 0.783); relaxed (-0.662, 0.137, 0.687); force (0.064, -0.016, -6.411); work (0.307)
C9: at (-1.089, -0.378, -0.486); relaxed (-1.111, -0.373, -0.598); force (-3.269, -2.242, -5.011); work (0.311)
C10: at (-0.561, 0.025, -1.859); relaxed (-0.467, -0.008, -1.783); force (3.095, 1.936, 7.040); work (0.381)
C11: at (-0.878, -0.512, -3.039); relaxed (-0.896, -0.499, -3.007); force (3.779, 3.740, 0.201); work (-0.006)
C12: at (-1.880, -1.312, -2.987); relaxed (-1.983, -1.369, -3.084); force (-5.666, -4.895, -3.700); work (0.611)
N13: at (-2.301, -1.810, -4.203); relaxed (-2.376, -1.913, -4.307); force (-1.512, -0.284, -6.308); work (0.399)
C14: at (-2.615, -1.840, -1.948); relaxed (-2.630, -1.737, -1.901); force (4.599, 4.664, 4.285); work (0.306)
C15: at (-2.280, -1.338, -0.672); relaxed (-2.199, -1.246, -0.680); force (4.445, 2.826, -1.757); work (0.317)
O16: at (0.426, 0.927, 0.630); relaxed (0.428, 0.960, 0.674); force (2.317, 1.717, 3.042); work (0.098)
H17: at (4.468, -0.248, 1.855); relaxed (4.398, -0.186, 1.780); force (-2.664, 1.357, -0.194); work (0.143)
H18: at (2.708, -0.424, 1.274); relaxed (2.702, -0.483, 1.329); force (-0.120, -0.710, 0.158); work (0.026)
H19: at (3.122, -0.221, 3.033); relaxed (3.091, -0.143, 3.003); force (-0.527, 0.561, -0.898); work (0.044)
H20: at (1.728, 2.989, 1.541); relaxed (1.769, 3.146, 1.642); force (-0.139, 3.093, -1.212); work (0.179)
H21: at (2.034, 2.397, 3.292); relaxed (1.971, 2.401, 3.229); force (0.207, 0.324, -1.679); work (0.047)
H22: at (-0.258, 0.868, 3.917); relaxed (-0.253, 0.862, 3.864); force (0.363, -0.885, -2.226); work (0.063)
H23: at (-2.039, -0.708, 2.316); relaxed (-1.938, -0.608, 2.289); force (3.522, 2.771, -0.703); work (0.326)
H24: at (0.308, 0.752, -1.723); relaxed (0.376, 0.666, -1.743); force (-1.250, -0.910, -0.668); work (0.003)
H25: at (-0.357, -0.146, -3.928); relaxed (-0.379, -0.209, -3.913); force (-0.559, -0.481, 0.180); work (0.023)
H26: at (-3.246, -2.153, -4.407); relaxed (-3.338, -2.207, -4.345); force (0.453, -0.124, 1.619); work (0.033)
H27: at (-2.191, -1.335, -5.209); relaxed (-2.128, -1.359, -5.109); force (0.898, -0.576, 3.526); work (0.211)
H28: at (-3.400, -2.420, -1.939); relaxed (-3.471, -2.418, -1.942); force (-3.863, -3.006, -1.042); work (0.136)
H29: at (-2.829, -1.459, 0.174); relaxed (-2.717, -1.548, 0.221); force (-1.662, -1.062, 2.175); work (0.005)

Sum of the work: 6.673 eV. Energy above the relaxed shape: 6.945 eV